Effects of one substituent (computed, gas phase, 298.15 K, ±2 kJ/mol)

**Bond dissociation enthalpy**

substituent: molecule | product | bond dissociation enthalpy (kJ/mol)
fluoro: N#Cc1ccc(C(O)CC(=O)CF)cc1 | N#Cc1ccc([CH]CC(=O)CF)cc1 + [OH] | 353.0
H: CC(=O)CC(O)c1ccc(C#N)cc1 | CC(=O)C[CH]c1ccc(C#N)cc1 + [OH] | 356.2
mercapto: N#Cc1ccc(C(O)CC(=O)CS)cc1 | N#Cc1ccc([CH]CC(=O)CS)cc1 + [OH] | 356.2
isopropenyl: C=C(C)CC(=O)CC(O)c1ccc(C#N)cc1 | C=C(C)CC(=O)C[CH]c1ccc(C#N)cc1 + [OH] | 357.4
aminomethyl: N#Cc1ccc(C(O)CC(=O)CCN)cc1 | N#Cc1ccc([CH]CC(=O)CCN)cc1 + [OH] | 355.9
difluoromethyl: N#Cc1ccc(C(O)CC(=O)CC(F)F)cc1 | N#Cc1ccc([CH]CC(=O)CC(F)F)cc1 + [OH] | 355.3
bromo: N#Cc1ccc(C(O)CC(=O)CBr)cc1 | N#Cc1ccc([CH]CC(=O)CBr)cc1 + [OH] | 361.0

methyl: COC(=O)CC(C)C(=O)O | C[CH]CC(=O)OC + O=[C]O | 385.8
methylsulfonyl: COC(=O)CC(C(=O)O)S(C)(=O)=O | COC(=O)C[CH]S(C)(=O)=O + O=[C]O | 375.4
acetoxy: COC(=O)CC(OC(C)=O)C(=O)O | COC(=O)C[CH]OC(C)=O + O=[C]O | 372.9
cyclopropyl: COC(=O)CC(C(=O)O)C1CC1 | COC(=O)C[CH]C1CC1 + O=[C]O | 376.2
H: COC(=O)CCC(=O)O | [CH2]CC(=O)OC + O=[C]O | 393.2
acetyl: COC(=O)CC(C(C)=O)C(=O)O | COC(=O)C[CH]C(C)=O + O=[C]O | 351.1
difluoromethyl: COC(=O)CC(C(=O)O)C(F)F | COC(=O)C[CH]C(F)F + O=[C]O | 383.5
tert-butyl: COC(=O)CC(C(=O)O)C(C)(C)C | COC(=O)C[CH]C(C)(C)C + O=[C]O | 382.1

**Proton affinity**

substituent: molecule | product | proton affinity (kJ/mol)
methyl: CC(C=O)CO | CC(C=[OH+])CO | 834.2
4-pyridyl: O=CC(CO)c1ccncc1 | OCC(C=[OH+])c1ccncc1 | 820.0
2-hydroxyethyl: O=CC(CO)CCO | OCCC(C=[OH+])CO | 873.8
fluoro: O=CC(F)CO | OCC(F)C=[OH+] | 784.2
chloro: O=CC(Cl)CO | OCC(Cl)C=[OH+] | 792.0
H: O=CCCO | OCCC=[OH+] | 825.1